Conformers (computed, gas phase, atoms numbered as in the SMILES, hydrogens last, from a machine-learned potential, ±0.1 kcal/mol):

COc1ccc(Cl)s1

conformer	shape	ΔE (kcal/mol)
1	C1-O2-C3-C4 0°	0.00
2	C1-O2-C3-C4 -180°	0.95

CSC/C(CC#N)=N/O

conformer	shape	ΔE (kcal/mol)
1	C1-S2-C3-C4 -70°; S2-C3-C4-C5 -66°; C3-C4-C5-C6 -24°; C4-N8-O9-H17 -177°	0.00
2	C1-S2-C3-C4 62°; S2-C3-C4-C5 58°; C3-C4-C5-C6 -104°; C4-N8-O9-H17 -179°	0.18
3	C1-S2-C3-C4 135°; S2-C3-C4-C5 -66°; C3-C4-C5-C6 -17°; C4-N8-O9-H17 -180°	0.87
4	C1-S2-C3-C4 167°; S2-C3-C4-C5 -61°; C3-C4-C5-C6 107°; C4-N8-O9-H17 179°	3.62
5	C1-S2-C3-C4 -70°; S2-C3-C4-C5 -179°; C3-C4-C5-C6 -59°; C4-N8-O9-H17 180°	4.21

CSC/C(CC#N)=N\O

conformer	shape	ΔE (kcal/mol)
1	C1-S2-C3-C4 -65°; S2-C3-C4-C5 -71°; C3-C4-C5-C6 -62°; C4-N8-O9-H17 177°	0.00
2	C1-S2-C3-C4 -62°; S2-C3-C4-C5 -58°; C3-C4-C5-C6 94°; C4-N8-O9-H17 180°	1.77
3	C1-S2-C3-C4 99°; S2-C3-C4-C5 -61°; C3-C4-C5-C6 -58°; C4-N8-O9-H17 180°	2.02
4	C1-S2-C3-C4 165°; S2-C3-C4-C5 -73°; C3-C4-C5-C6 -56°; C4-N8-O9-H17 179°	2.21

C[C@H]1C[C@H](NN)C[C@H]1[C@@H](N)C(=O)[C@@H]1NCCC[C@H]1N

conformer	shape	ΔE (kcal/mol)
1	C3-C4-N5-N6 171°; C4-N5-N6-H28 159°; C7-C8-C9-N10 177°; C8-C9-N10-H34 67°; C8-C9-C11-O12 -54°; C11 on C13 equatorial; N19 on C18 equatorial	0.00
2	C3-C4-N5-N6 56°; C4-N5-N6-H28 -31°; C7-C8-C9-N10 180°; C8-C9-N10-H34 -67°; C8-C9-C11-O12 -40°; C11 on C13 equatorial; N19 on C18 equatorial	0.18
3	C3-C4-N5-N6 60°; C4-N5-N6-H28 158°; C7-C8-C9-N10 179°; C8-C9-N10-H34 176°; C8-C9-C11-O12 -15°; C11 on C13 equatorial; N19 on C18 equatorial	1.08
4	C3-C4-N5-N6 -67°; C4-N5-N6-H28 158°; C7-C8-C9-N10 176°; C8-C9-N10-H34 56°; C8-C9-C11-O12 -36°; C11 on C13 equatorial; N19 on C18 equatorial	2.56
5	C3-C4-N5-N6 177°; C4-N5-N6-H28 85°; C7-C8-C9-N10 178°; C8-C9-N10-H34 66°; C8-C9-C11-O12 -73°; hydrogen bond N14-H···O12 2.15 Å	3.26